One bond to hydrogen stretched or pressed, computed positions (Å) and forces (eV/Å, ±0.009). Atoms in the order of the SMILES, hydrogens last

molecule                       bond    relaxed length (Å)  length (Å)  force on H, away from its neighbour (eV/Å)  energy above the relaxed shape (eV)
O/N=C(\Cc1ccc(Cl)cc1)c1ccncc1  C4–H19  1.089               0.959       6.390                                       0.368
CC#C/C=C\C[Si](C)(C)C          C1–H11  1.089               1.416       -4.426                                      0.982

O/N=C(\Cc1ccc(Cl)cc1)c1ccncc1

atom  x (Å)   y (Å)   z (Å)   Fx (eV/Å)  Fy (eV/Å)  Fz (eV/Å)
O1    -1.454  2.424   -1.701  0.006      -0.031     0.019
N2    -0.819  2.434   -0.456  0.002      0.002      0.007
C3    -0.860  1.286   0.118   0.043      0.099      -0.099
C4    -1.519  0.071   -0.471  2.749      3.047      -4.442
C5    -0.544  -0.847  -1.176  0.092      0.103      -0.122
C6    -0.662  -2.229  -1.046  -0.048     0.023      0.043
C7    0.209   -3.090  -1.702  0.025      -0.016     -0.009
C8    1.213   -2.555  -2.497  -0.008     -0.019     0.002
Cl9   2.308   -3.616  -3.318  -0.005     0.004      0.006
C10   1.352   -1.181  -2.642  0.035      0.012      -0.019
C11   0.473   -0.334  -1.980  -0.039     -0.031     0.015
C12   -0.192  1.206   1.436   -0.026     0.040      -0.024
C13   0.123   2.354   2.166   -0.006     -0.026     -0.003
C14   0.750   2.218   3.394   0.010      0.032      0.009
N15   1.083   1.042   3.939   -0.003     -0.037     -0.013
C16   0.780   -0.048  3.234   0.012      0.013      0.024
C17   0.147   -0.022  1.995   0.000      -0.035     0.005
H18   -1.362  3.338   -1.981  0.005      0.018      0.002
H19   -1.955  -0.414  0.232   -2.879     -3.251     4.688
H20   -2.283  0.400   -1.172  0.047      0.053      -0.076
H21   -1.445  -2.643  -0.423  0.000      -0.009     -0.002
H22   0.116   -4.161  -1.598  0.000      0.009      -0.004
H23   2.141   -0.784  -3.264  -0.004     -0.006     0.003
H24   0.577   0.736   -2.095  0.004      0.000      0.003
H25   -0.126  3.330   1.779   -0.003     0.019      -0.004
H26   0.997   3.096   3.975   -0.005     -0.012     -0.004
H27   1.059   -0.994  3.679   -0.005     -0.002     -0.002
H28   -0.049  -0.951  1.479   -0.002     0.002      0.002

CC#C/C=C\C[Si](C)(C)C

atom  x (Å)   y (Å)   z (Å)   Fx (eV/Å)  Fy (eV/Å)  Fz (eV/Å)
C1    -3.176  -0.914  -2.592  -0.870     2.861      1.830
C2    -1.806  -1.243  -2.215  -0.378     0.258      0.025
C3    -0.668  -1.510  -1.902  0.090      -0.012     0.022
C4    0.678   -1.811  -1.543  -0.024     -0.001     0.023
C5    1.165   -1.652  -0.300  0.007      -0.007     0.009
C6    0.403   -1.117  0.861   0.040      -0.004     0.000
Si7   0.703   0.730   1.116   -0.002     0.026      -0.004
C8    0.034   1.668   -0.351  -0.015     -0.014     0.014
C9    -0.176  1.261   2.677   0.004      -0.043     0.012
C10   2.538   1.036   1.288   0.000      0.011      0.022
H11   -3.621  0.243   -1.908  1.359      -3.618     -2.158
H12   -3.247  -0.724  -3.661  -0.075     0.277      0.114
H13   -3.853  -1.732  -2.348  -0.097     0.246      0.184
H14   1.325   -2.184  -2.325  0.013      -0.001     -0.024
H15   2.209   -1.898  -0.138  -0.022     0.005      -0.006
H16   -0.668  -1.266  0.714   -0.036     -0.005     -0.005
H17   0.693   -1.637  1.778   -0.002     0.003      -0.009
H18   0.252   2.734   -0.265  0.006      0.007      0.001
H19   0.472   1.304   -1.280  0.010      0.001      -0.014
H20   -1.048  1.550   -0.430  -0.005     -0.007     -0.002
H21   0.214   0.733   3.549   -0.006     0.008      -0.010
H22   -0.052  2.330   2.853   0.001      0.024      0.001
H23   -1.246  1.056   2.614   -0.001     0.005      -0.001
H24   2.743   2.093   1.464   -0.007     -0.017     0.000
H25   3.073   0.743   0.383   0.008      -0.008     -0.013
H26   2.957   0.472   2.124   0.000      0.006      -0.010